Bonds broken and formed, calculated (gas phase, 298.15 K, bond dissociation enthalpies in kJ/mol, ±2 kJ/mol)

COC=Cc1ccc(Cl)cc1 + N → CN + OC=Cc1ccc(Cl)cc1
Broken: C-O in COC=Cc1ccc(Cl)cc1 230.4, N-H in N 448.6
Formed: C-N in CN 352.4, O-H in OC=Cc1ccc(Cl)cc1 321.6
ΔH = 679.0 - 674.0 = 5.0 kJ/mol

COCCC(=O)S + ClCl → Cl + COCC(Cl)C(=O)S
Broken: H-C in COCCC(=O)S 392.4, Cl-Cl in ClCl 242.0
Formed: H-Cl in Cl 431.1, C-Cl in COCC(Cl)C(=O)S 310.4
ΔH = 634.4 - 741.5 = -107.1 kJ/mol

COC(=O)CCC(C)[N+](=O)[O-] + BrBr → CC(CBr)[N+](=O)[O-] + COC(=O)CBr
Broken: C-C in COC(=O)CCC(C)[N+](=O)[O-] 371.0, Br-Br in BrBr 192.5
Formed: C-Br in CC(CBr)[N+](=O)[O-] 293.0, C-Br in COC(=O)CBr 262.8
ΔH = 563.5 - 555.8 = 7.7 kJ/mol